Calculated conformers (gas phase, atoms numbered as in the SMILES, hydrogens last, ±0.004 eV):

COc1cccc(NCS(C)(=O)=O)c1

| conformer | shape | energy above the lowest (eV) |
| --- | --- | --- |
| 1 | C1-O2-C3-C4 1°; C6-C7-N8-C9 147°; C7-N8-C9-S10 -82°; N8-C9-S10-C11 69° | 0.000 |
| 2 | C1-O2-C3-C4 -180°; C6-C7-N8-C9 -44°; C7-N8-C9-S10 -79°; N8-C9-S10-C11 71° | 0.006 |
| 3 | C1-O2-C3-C4 0°; C6-C7-N8-C9 -40°; C7-N8-C9-S10 -81°; N8-C9-S10-C11 68° | 0.008 |
| 4 | C1-O2-C3-C4 180°; C6-C7-N8-C9 135°; C7-N8-C9-S10 -79°; N8-C9-S10-C11 71° | 0.017 |
| 5 | C1-O2-C3-C4 -1°; C6-C7-N8-C9 166°; C7-N8-C9-S10 179°; N8-C9-S10-C11 -69° | 0.052 |

COc1cccc(NC[N+](=O)[O-])c1

| conformer | shape | energy above the lowest (eV) |
| --- | --- | --- |
| 1 | C1-O2-C3-C4 -1°; C6-C7-N8-C9 167°; C7-N8-C9-N10 -66°; N8-C9-N10-O11 -27° | 0.000 |
| 2 | C1-O2-C3-C4 -178°; C6-C7-N8-C9 171°; C7-N8-C9-N10 -64°; N8-C9-N10-O11 -35° | 0.002 |
| 3 | C1-O2-C3-C4 0°; C6-C7-N8-C9 -13°; C7-N8-C9-N10 -66°; N8-C9-N10-O11 154° | 0.006 |
| 4 | C1-O2-C3-C4 180°; C6-C7-N8-C9 -12°; C7-N8-C9-N10 -66°; N8-C9-N10-O11 -29° | 0.010 |

COc1cccc(NCc2ccccc2)c1

| conformer | shape | energy above the lowest (eV) |
| --- | --- | --- |
| 1 | C1-O2-C3-C4 179°; C6-C7-N8-C9 159°; C7-N8-C9-C10 81°; N8-C9-C10-C11 -154° | 0.000 |
| 2 | C1-O2-C3-C4 -1°; C6-C7-N8-C9 -164°; C7-N8-C9-C10 -81°; N8-C9-C10-C11 -26° | 0.014 |
| 3 | C1-O2-C3-C4 0°; C6-C7-N8-C9 -164°; C7-N8-C9-C10 174°; N8-C9-C10-C11 71° | 0.019 |
| 4 | C1-O2-C3-C4 -2°; C6-C7-N8-C9 20°; C7-N8-C9-C10 -82°; N8-C9-C10-C11 -26° | 0.025 |
| 5 | C1-O2-C3-C4 179°; C6-C7-N8-C9 19°; C7-N8-C9-C10 -81°; N8-C9-C10-C11 154° | 0.031 |